Geometry (computed, isolated molecules, Å, at the energy minimum):

30
C11H17FSi
C 0.846 1.324 0.870
C -1.503 -1.257 -0.402
H -2.503 -1.415 -0.816
H -0.971 0.753 3.759
C -0.834 0.203 -2.347
H 2.550 -1.614 -2.724
C 0.068 0.613 -3.321
H 1.624 -0.503 2.758
H 0.555 1.617 3.545
H 0.111 -1.401 2.887
H -1.198 -2.206 0.042
H -2.589 -0.519 1.992
F 2.154 0.339 -4.366
H -1.777 0.724 -2.248
H 0.925 -2.344 -0.991
Si -1.668 0.029 0.967
H 1.003 -1.377 1.360
C 0.682 -1.511 -1.639
H -0.917 2.228 2.789
H 0.342 2.238 0.552
H 1.138 0.773 -0.024
C 1.275 -0.053 -3.427
H -0.152 1.434 -3.986
C 0.711 -0.776 2.222
H -2.280 1.253 0.397
C -0.041 0.489 1.799
H 1.759 1.614 1.399
C 1.601 -1.113 -2.604
C -0.370 1.318 3.045
C -0.542 -0.860 -1.488

Structure: CC(C)(C)[SiH2]Cc1ccc(F)cc1

24
C7H16Si
H 0.922 -1.939 2.258
H -0.708 -1.218 1.899
H -0.211 0.121 -3.566
H 0.109 -1.580 -3.220
H 1.394 -0.383 -3.038
C 0.307 -1.053 2.229
H -0.381 1.809 -1.594
Si 0.051 1.474 0.807
H -1.791 -1.667 -1.587
H 1.313 -0.181 4.000
C 0.540 -0.004 3.268
H -1.898 -0.523 -0.249
C 0.978 0.252 1.840
C 0.327 -0.560 -2.903
H -2.176 0.026 -1.899
H 0.540 2.849 1.062
C -0.092 -0.329 -1.456
H 0.479 -1.015 -0.823
C -1.573 -0.643 -1.282
H -1.364 1.408 1.247
H 2.046 0.175 1.677
C 0.234 1.106 -1.021
H 1.272 1.337 -1.285
H -0.318 0.539 3.637

Structure: CC(C)C[SiH2]C1CC1

24
C6H16OSi
H -2.051 -0.216 -2.414
H -3.440 2.491 -0.712
H 1.517 1.226 2.316
O -3.237 1.582 -0.939
C -1.829 1.467 -1.118
H 1.122 -0.225 3.242
H 0.816 0.542 -2.873
Si 0.317 -0.284 -1.749
H -1.310 1.738 -0.193
H 2.570 -0.186 2.233
H 1.328 1.249 -0.146
C 1.287 0.156 -0.206
C 1.529 0.137 2.297
H -1.490 2.150 -1.904
C -1.513 0.038 -1.498
H -0.301 -0.070 1.221
H 1.762 -2.299 0.975
H 2.324 -0.173 -0.333
C 0.746 -1.928 1.121
C 0.736 -0.403 1.112
H 0.124 -2.347 0.330
H -1.892 -0.628 -0.718
H 0.503 -1.704 -2.119
H 0.382 -2.313 2.074

Structure: CC(C)C[SiH2]CCO

20
C5H13FSi
C 1.532 -1.816 1.058
Si 1.920 -0.094 0.383
H -0.965 -0.879 -0.076
H -1.659 -0.110 -2.325
H -1.786 1.545 -1.726
H 3.225 -0.130 -0.309
C -0.864 0.181 -0.327
H 2.039 0.805 1.552
H 0.703 1.480 -1.056
H -1.077 2.069 0.702
C 0.573 0.422 -0.806
F 1.274 -2.684 -0.016
C -1.857 0.494 -1.440
H 2.357 -2.238 1.633
H -0.525 0.766 1.750
H -2.211 0.831 1.242
H 0.646 -1.814 1.696
C -1.186 1.003 0.915
H 0.744 -0.134 -1.733
H -2.881 0.302 -1.118

Structure: CC(C)C[SiH2]CF